Bond lengths and angles, computed (gas phase, atoms numbered as in the SMILES, hydrogens last):

C(=C/[C@@H]1CCC[C@@H]2CC[C@@H]21)/c1cccnc1:

bond,length (Å)
C1=C2,1.340
C2-C3,1.497
C3-C4,1.533
C4-C5,1.524
C5-C6,1.524
C6-C7,1.527
C7-C8,1.546
C8-C9,1.547
C9-C10,1.547
C1-C11,1.472
C11:C12,1.395
C12:C13,1.386
C13:C14,1.390
C14:N15,1.335
N15:C16,1.334
C10-C3,1.527
C16:C11,1.399
C10-C7,1.552

angle,value (degrees)
C2-C1-C11,126.9
C1-C2-C3,128.0
C2-C3-C4,111.8
C2-C3-C10,109.7
C4-C3-C10,111.7
C3-C4-C5,111.1
C4-C5-C6,109.8
C5-C6-C7,112.0
C6-C7-C8,112.5
C6-C7-C10,112.7
C8-C7-C10,87.4
C7-C8-C9,88.3
C8-C9-C10,87.5
C9-C10-C3,122.1

C(=C\[C@@H]1CCC[C@@H]2CC[C@H]21)/c1cccnc1:

bond,length (Å)
C1=C2,1.338
C2-C3,1.493
C3-C4,1.546
C4-C5,1.538
C5-C6,1.539
C6-C7,1.508
C7-C8,1.543
C8-C9,1.559
C9-C10,1.542
C1-C11,1.465
C11:C12,1.397
C12:C13,1.384
C13:C14,1.392
C14:N15,1.334
N15:C16,1.333
C10-C3,1.515
C16:C11,1.398
C10-C7,1.525

angle,value (degrees)
C2-C1-C11,126.5
C1-C2-C3,124.2
C2-C3-C4,111.4
C2-C3-C10,113.4
C4-C3-C10,104.5
C3-C4-C5,114.7
C4-C5-C6,114.3
C5-C6-C7,105.3
C6-C7-C8,131.3
C6-C7-C10,112.4
C8-C7-C10,87.4
C7-C8-C9,86.5
C8-C9-C10,86.3
C9-C10-C3,130.6

C=C(/C=N\O)c1ccccn1:

bond,length (Å)
C1=C2,1.345
C2-C3,1.468
C3=N4,1.283
N4-O5,1.398
C2-C6,1.489
C6:C7,1.398
C7:C8,1.385
C8:C9,1.389
C9:C10,1.388
C10:N11,1.334
N11:C6,1.339

angle,value (degrees)
C1-C2-C3,126.0
C1-C2-C6,119.7
C3-C2-C6,114.3
C2-C3-N4,131.8
C3-N4-O5,113.6
C2-C6-C7,121.2
C2-C6-N11,116.6
C7-C6-N11,122.2
C6-C7-C8,119.1
C7-C8-C9,118.9
C8-C9-C10,118.1
C9-C10-N11,123.7
C10-N11-C6,118.1

CSCNC[N+](=O)[O-]:

bond,length (Å)
C1-S2,1.800
S2-C3,1.800
C3-N4,1.457
N4-C5,1.406
C5-N6,1.539
N6=O7,1.218
N6-O8,1.220

angle,value (degrees)
C1-S2-C3,99.0
S2-C3-N4,112.6
C3-N4-C5,115.6
N4-C5-N6,114.2
C5-N6-O7,116.3
C5-N6-O8,117.8
O7-N6-O8,125.8

COCCO[P@@](=O)(O)OP(=O)(O)O:

bond,length (Å)
C1-O2,1.416
O2-C3,1.404
C3-C4,1.511
C4-O5,1.443
O5-P6,1.550
P6=O7,1.466
P6-O8,1.557
P6-O9,1.614
O9-P10,1.605
P10=O11,1.463
P10-O12,1.562
P10-O13,1.556

angle,value (degrees)
C1-O2-C3,113.3
O2-C3-C4,112.3
C3-C4-O5,109.1
C4-O5-P6,121.1
O5-P6-O7,117.2
O5-P6-O8,104.4
O5-P6-O9,102.8
O7-P6-O8,118.1
O7-P6-O9,108.8
O8-P6-O9,103.7
P6-O9-P10,115.4
O9-P10-O11,109.8
O9-P10-O12,104.5
O9-P10-O13,104.3

FN1CCO[C@@H](C2CC2)C1:

bond,length (Å)
F1-N2,1.447
N2-C3,1.462
C3-C4,1.516
C4-O5,1.417
O5-C6,1.423
C6-C7,1.494
C7-C8,1.498
C8-C9,1.503
C6-C10,1.522
C10-N2,1.462
C9-C7,1.504

angle,value (degrees)
F1-N2-C3,103.9
F1-N2-C10,103.9
C3-N2-C10,110.7
N2-C3-C4,113.4
C3-C4-O5,110.5
C4-O5-C6,110.7
O5-C6-C7,108.5
O5-C6-C10,109.7
C7-C6-C10,111.2
C6-C7-C8,119.1
C6-C7-C9,118.2
C8-C7-C9,60.1
C7-C8-C9,60.1
C8-C9-C7,59.8